**Isomers, calculated (isolated molecules, 298.15 K, ±0.2 kcal/mol)**

C8H15NS

isomer: ΔH relative to the lowest isomer listed (kcal/mol)
- CSC[C@H]1C[C@@H]2CCN[C@@H]21: 0.0
- CSC[C@H]1C[C@H]2CCN[C@@H]12: 0.3
- CSC[C@H]1C[C@H]2CCN[C@H]12: 23.6
- CSC[C@H]1C[C@@H]2CCN[C@H]21: 26.3

C13H14S

- C=C(C)[C@@H]1C=C[C@H](c2cccs2)C=C1: 0.0
- C=C(C)[C@@H]1C=C[C@@H](c2cccs2)C=C1: 0.5